Electron affinities of radicals (computed, isolated molecules, 298.15 K, machine-learned potential, ±1.9 kJ/mol):

radical: anion, electron affinity (kJ/mol)
COC1CCC([S])C1: COC1CCC([S-])C1, 211.7